**Torsional profiles, calculated (gas phase, the rest relaxed at each angle, atoms numbered as in the SMILES, hydrogens last, ±0.4 kJ/mol)**

C#CCc1ccc(Cl)cc1:

C2-C3-C4-C5 angle (degrees)  relative energy (kJ/mol)
0                            0
30                           0
60                           2
90                           2
120                          2
150                          1
180                          0
210                          1
240                          2
270                          2
300                          2
330                          0

C[Si](C)(C)[C@@H]1C=COC1:

C1-Si2-C5-C6 angle (degrees)  relative energy (kJ/mol)
0                             10
30                            5
60                            0
90                            5
120                           10
150                           5
180                           0
210                           5
240                           10
270                           5
300                           0
330                           5

C=C[C@@H](C)F:

C1-C2-C3-C4 angle (degrees)  relative energy (kJ/mol)
0                            3
30                           4
60                           7
90                           3
120                          0
150                          4
180                          10
210                          5
240                          0
270                          4
300                          11
330                          10